Calculated electron affinities of radicals (isolated molecules, 298.15 K, ±1.9 kJ/mol)

radical,anion,electron affinity (kJ/mol)
[NH]CC1C=COC=C1,[NH-]CC1C=COC=C1,92.9
O=C(O)[C]1C=COC=C1,O=C(O)[C-]1C=COC=C1,124.9
O=C[C]1C=COC=C1,O=C[C-]1C=COC=C1,134.9
[O]CC1C=COC=C1,[O-]CC1C=COC=C1,202.1
[S]C1C=COC=C1,[S-]C1C=COC=C1,220.6